## Conformers of CCOC(=O)[C@H](NC)Oc1nnncc1OCC (calculated, isolated molecules, atoms numbered as in the SMILES, hydrogens last, from a machine-learned potential, ±0.4 kJ/mol)

conformer,shape,energy above the lowest (kJ/mol)
1,C1-C2-O3-C4 -83°; C2-O3-C4-O5 1°; O3-C4-C6-N7 -87°; C4-C6-N7-C8 -64°; C4-C6-O9-C10 -63°,0.00
2,C1-C2-O3-C4 -178°; C2-O3-C4-O5 2°; O3-C4-C6-N7 -170°; C4-C6-N7-C8 113°; C4-C6-O9-C10 -167°,5.24
3,C1-C2-O3-C4 177°; C2-O3-C4-O5 5°; O3-C4-C6-N7 -94°; C4-C6-N7-C8 81°; C4-C6-O9-C10 -59°,5.99
4,C1-C2-O3-C4 -82°; C2-O3-C4-O5 0°; O3-C4-C6-N7 -85°; C4-C6-N7-C8 -65°; C4-C6-O9-C10 -62°,7.12
5,C1-C2-O3-C4 175°; C2-O3-C4-O5 4°; O3-C4-C6-N7 -96°; C4-C6-N7-C8 74°; C4-C6-O9-C10 -60°,8.31